## Computed conformers (isolated molecules, atoms numbered as in the SMILES, hydrogens last, from a machine-learned potential, ±0.004 eV)

### C#C[C@]1(C(F)F)C[C@@H](SCCN)C1

| conformer | shape | relative energy (eV) |
| --- | --- | --- |
| 1 | C2-C3-C4-F5 -176°; C7-C8-S9-C10 -170°; C8-S9-C10-C11 -72°; S9-C10-C11-N12 -63°; C10-C11-N12-H23 178° | 0.000 |
| 2 | C2-C3-C4-F5 -177°; C7-C8-S9-C10 178°; C8-S9-C10-C11 74°; S9-C10-C11-N12 63°; C10-C11-N12-H23 -61° | 0.008 |
| 3 | C2-C3-C4-F5 -66°; C7-C8-S9-C10 -74°; C8-S9-C10-C11 -76°; S9-C10-C11-N12 -61°; C10-C11-N12-H23 -63° | 0.010 |
| 4 | C2-C3-C4-F5 -176°; C7-C8-S9-C10 -169°; C8-S9-C10-C11 -71°; S9-C10-C11-N12 -178°; C10-C11-N12-H23 71° | 0.042 |
| 5 | C2-C3-C4-F5 66°; C7-C8-S9-C10 178°; C8-S9-C10-C11 -169°; S9-C10-C11-N12 69°; C10-C11-N12-H23 -61° | 0.049 |

### C#C[C@]1(C(F)F)C[C@H](SCCN)C1

| conformer | shape | relative energy (eV) |
| --- | --- | --- |
| 1 | C2-C3-C4-F5 -177°; C7-C8-S9-C10 88°; C8-S9-C10-C11 -67°; S9-C10-C11-N12 -58°; C10-C11-N12-H23 -67° | 0.000 |
| 2 | C2-C3-C4-F5 -66°; C7-C8-S9-C10 169°; C8-S9-C10-C11 68°; S9-C10-C11-N12 62°; C10-C11-N12-H23 -58° | 0.000 |
| 3 | C2-C3-C4-F5 177°; C7-C8-S9-C10 -174°; C8-S9-C10-C11 -72°; S9-C10-C11-N12 -63°; C10-C11-N12-H23 60° | 0.003 |
| 4 | C2-C3-C4-F5 -178°; C7-C8-S9-C10 -180°; C8-S9-C10-C11 -77°; S9-C10-C11-N12 -61°; C10-C11-N12-H23 53° | 0.007 |
| 5 | C2-C3-C4-F5 -177°; C7-C8-S9-C10 167°; C8-S9-C10-C11 71°; S9-C10-C11-N12 178°; C10-C11-N12-H23 -58° | 0.033 |

### CC(=O)N[C@@H]1CCC[C@@H](S(N)(=O)=O)[C@@H](N[C@H]2C[C@@H]3C[C@@H]32)N1

| conformer | shape | relative energy (eV) |
| --- | --- | --- |
| 1 | C1-C2-N4-C5 174°; C2-N4-C5-C6 62°; C8-C9-S10-N11 -79°; C9-S10-N11-H34 134°; C9-C14-N15-C16 -162°; hydrogen bond N15-H···O12 2.14 Å | 0.000 |
| 2 | C1-C2-N4-C5 -179°; C2-N4-C5-C6 59°; C8-C9-S10-N11 56°; C9-S10-N11-H34 -159°; C9-C14-N15-C16 -167°; hydrogen bond N15-H···O13 2.08 Å | 0.012 |
| 3 | C1-C2-N4-C5 13°; C2-N4-C5-C6 -161°; C8-C9-S10-N11 -151°; C9-S10-N11-H34 -74°; C9-C14-N15-C16 -157°; hydrogen bond N11-H···N15 2.29 Å; hydrogen bond N15-H···O12 2.27 Å | 0.056 |
| 4 | C1-C2-N4-C5 -179°; C2-N4-C5-C6 68°; C8-C9-S10-N11 166°; C9-S10-N11-H34 58°; C9-C14-N15-C16 -106°; hydrogen bond N21-H···O3 2.21 Å | 0.072 |
| 5 | C1-C2-N4-C5 18°; C2-N4-C5-C6 -160°; C8-C9-S10-N11 -158°; C9-S10-N11-H34 -89°; C9-C14-N15-C16 -86° | 0.185 |

### CC(=O)N[C@@H]1CCC[C@@H](S(N)(=O)=O)[C@H](N[C@@H]2C[C@H]3C[C@H]32)N1

| conformer | shape | relative energy (eV) |
| --- | --- | --- |
| 1 | C1-C2-N4-C5 -180°; C2-N4-C5-C6 -166°; C8-C9-S10-N11 -164°; C9-S10-N11-H34 80°; C9-C14-N15-C16 161°; hydrogen bond N11-H···N15 2.10 Å | 0.000 |
| 2 | C1-C2-N4-C5 179°; C2-N4-C5-C6 -171°; C8-C9-S10-N11 -179°; C9-S10-N11-H34 -116°; C9-C14-N15-C16 74° | 0.237 |
| 3 | C1-C2-N4-C5 180°; C2-N4-C5-C6 -158°; C8-C9-S10-N11 62°; C9-S10-N11-H34 -120°; C9-C14-N15-C16 -67°; hydrogen bond N15-H···O12 2.11 Å | 0.246 |
| 4 | C1-C2-N4-C5 -173°; C2-N4-C5-C6 -80°; C8-C9-S10-N11 -62°; C9-S10-N11-H34 115°; C9-C14-N15-C16 73° | 0.271 |
| 5 | C1-C2-N4-C5 173°; C2-N4-C5-C6 67°; C8-C9-S10-N11 -172°; C9-S10-N11-H34 -62°; C9-C14-N15-C16 82°; hydrogen bond N15-H···O3 2.02 Å | 0.359 |